# Computed enthalpies of homolysis (gas phase, 298.15 K, ±0.02 eV)

## C=CC=C(OC)C(=O)C(=C)C

bond: radicals formed, enthalpy of homolysis (eV)
C-C: vinyl radical ([CH]=C) + [CH]=C(OC)C(=O)C(=C)C, 5.059
C-H: [CH]=CC=C(OC)C(=O)C(=C)C + hydrogen atom ([H]), 4.846
C-H: [CH]=C(C)C(=O)C(=CC=C)OC + hydrogen atom ([H]), 4.807
C-H: C=C[C]=C(OC)C(=O)C(=C)C + hydrogen atom ([H]), 4.465
C-C: C=[C]C(=O)C(=CC=C)OC + methyl radical ([CH3]), 4.262
C-H: [CH2]OC(=CC=C)C(=O)C(=C)C + hydrogen atom ([H]), 4.248
C-H: C=[C]C=C(OC)C(=O)C(=C)C + hydrogen atom ([H]), 4.203
C-O: C=CC=[C]C(=O)C(=C)C + methoxy radical (C[O]), 4.140
C-C: C=CC=C([C]=O)OC + C=[C]C, 3.975
C-C: C=CC=[C]OC + C=C(C)[C]=O, 3.962
C-H: [CH2]C(=C)C(=O)C(=CC=C)OC + hydrogen atom ([H]), 3.901
C-O: C=CC=C([O])C(=O)C(=C)C + methyl radical ([CH3]), 2.297

## C=CC=C(OC)C(=O)N(C)C

C-C: vinyl radical ([CH]=C) + [CH]=C(OC)C(=O)N(C)C, 5.075
C-H: [CH]=CC=C(OC)C(=O)N(C)C + hydrogen atom ([H]), 4.844
C-H: C=C[C]=C(OC)C(=O)N(C)C + hydrogen atom ([H]), 4.523
C-H: C=[C]C=C(OC)C(=O)N(C)C + hydrogen atom ([H]), 4.329
C-H: [CH2]OC(=CC=C)C(=O)N(C)C + hydrogen atom ([H]), 4.265
C-O: C=CC=[C]C(=O)N(C)C + methoxy radical (C[O]), 4.130
C-H: [CH2]N(C)C(=O)C(=CC=C)OC + hydrogen atom ([H]), 4.070
C-C: C=CC=[C]OC + CN(C)[C]=O, 4.061
C-N: C=CC=C([C]=O)OC + C[N]C, 3.864
C-N: C=CC=C(OC)C(=O)[N]C + methyl radical ([CH3]), 3.838
C-O: C=CC=C([O])C(=O)N(C)C + methyl radical ([CH3]), 2.264

## C=CC=C(Oc1ccccc1)C(=O)Cl

C-C: vinyl radical ([CH]=C) + [CH]=C(Oc1ccccc1)C(=O)Cl, 5.252
C-H: C=CC=C(Oc1cc[c]cc1)C(=O)Cl + hydrogen atom ([H]), 4.931
C-H: C=CC=C(Oc1[c]cccc1)C(=O)Cl + hydrogen atom ([H]), 4.929
C-H: C=CC=C(Oc1c[c]ccc1)C(=O)Cl + hydrogen atom ([H]), 4.892
C-H: [CH]=CC=C(Oc1ccccc1)C(=O)Cl + hydrogen atom ([H]), 4.859
C-H: C=C[C]=C(Oc1ccccc1)C(=O)Cl + hydrogen atom ([H]), 4.664
C-H: C=[C]C=C(Oc1ccccc1)C(=O)Cl + hydrogen atom ([H]), 4.217
C-C: C=CC=[C]Oc1ccccc1 + O=[C]Cl, 4.140
C-Cl: C=CC=C([C]=O)Oc1ccccc1 + chlorine atom ([Cl]), 3.588
C-O: C=CC=[C]C(=O)Cl + phenoxy radical ([O]c1ccccc1), 3.423
C-O: C=CC=C([O])C(=O)Cl + phenyl radical ([c]1ccccc1), 3.145

## C=CC=C(Oc1ccccc1)C(=O)OC(C)=O

C-C: vinyl radical ([CH]=C) + [CH]=C(Oc1ccccc1)C(=O)OC(C)=O, 5.213
C-H: C=CC=C(Oc1[c]cccc1)C(=O)OC(C)=O + hydrogen atom ([H]), 4.935
C-H: C=CC=C(Oc1cc[c]cc1)C(=O)OC(C)=O + hydrogen atom ([H]), 4.935
C-H: C=CC=C(Oc1c[c]ccc1)C(=O)OC(C)=O + hydrogen atom ([H]), 4.894
C-H: [CH]=CC=C(Oc1ccccc1)C(=O)OC(C)=O + hydrogen atom ([H]), 4.879
C-H: C=C[C]=C(Oc1ccccc1)C(=O)OC(C)=O + hydrogen atom ([H]), 4.605
C-C: C=CC=[C]Oc1ccccc1 + CC(=O)O[C]=O, 4.323
C-H: [CH2]C(=O)OC(=O)C(=CC=C)Oc1ccccc1 + hydrogen atom ([H]), 4.278
C-H: C=[C]C=C(Oc1ccccc1)C(=O)OC(C)=O + hydrogen atom ([H]), 4.218
C-C: C=CC=C(Oc1ccccc1)C(=O)O[C]=O + methyl radical ([CH3]), 4.001
C-O: C=CC=C(Oc1ccccc1)C([O])=O + acetyl radical (C[C]=O), 3.954
C-O: C=CC=C([C]=O)Oc1ccccc1 + CC([O])=O, 3.865
C-O: C=CC=[C]C(=O)OC(C)=O + phenoxy radical ([O]c1ccccc1), 3.520
C-O: C=CC=C([O])C(=O)OC(C)=O + phenyl radical ([c]1ccccc1), 3.101